Computed positions (Å), a relaxed molecule. Atoms in the order of the SMILES, hydrogens last

CC[C@H](O)C(=O)Cc1ccc([N+](=O)[O-])cc1

Angles: C1–C2–C3 113°, C2–C3–O4 111°, C2–C3–C5 112°, O4–C3–C5 109°, C3–C5–O6 120°, C3–C5–C7 118°, O6–C5–C7 122°, C5–C7–C8 112°, C7–C8–C9 121°, C7–C8–C16 119°, C9–C8–C16 120°, C8–C9–C10 121°, C9–C10–C11 118°, C10–C11–N12 119°, C10–C11–C15 122°, N12–C11–C15 119°, C11–N12–O13 117°, C11–N12–O14 117°, O13–N12–O14 125°, C11–C15–C16 118°, C8–C16–C15 121°

C3 [C@H]: H22, O4, C5 anticlockwise seen from C2

atom x y z
C1 0.54 3.74 -0.28
C2 -0.33 2.56 -0.68
C3 -0.85 1.77 0.52
O4 -1.72 2.55 1.29
C5 0.29 1.26 1.40
O6 0.33 1.57 2.57
C7 1.34 0.37 0.77
C8 0.74 -0.91 0.24
C9 0.80 -1.22 -1.11
C10 0.22 -2.39 -1.60
C11 -0.42 -3.23 -0.70
N12 -1.04 -4.47 -1.20
O13 -0.95 -4.70 -2.40
O14 -1.60 -5.18 -0.39
C15 -0.49 -2.95 0.66
C16 0.09 -1.78 1.12
H17 0.81 4.33 -1.15
H18 1.47 3.41 0.20
H19 0.01 4.38 0.42
H20 0.20 1.88 -1.35
H21 -1.21 2.91 -1.22
H22 -1.38 0.88 0.15
H23 -1.37 2.55 2.19
H24 2.08 0.15 1.54
H25 1.83 0.91 -0.04
H26 1.30 -0.56 -1.80
H27 0.25 -2.66 -2.64
H28 -1.00 -3.63 1.32
H29 0.04 -1.54 2.17